Electron affinities of radicals, computed (gas phase, 298.15 K, ±2 kJ/mol):

radical	anion	electron affinity (kJ/mol)
[NH]CC(c1ccccc1)c1ccncc1	[NH-]CC(c1ccccc1)c1ccncc1	135.2
O=C(O)[CH]Cc1ccccc1	O=C(O)[CH-]Cc1ccccc1	186.9
O=C[CH]c1ccccc1	O=C[CH-]c1ccccc1	206.1
O=C(O)[C](c1ccccc1)c1ccc(F)cc1	O=C(O)[C-](c1ccccc1)c1ccc(F)cc1	208.6
NC[C](C=O)c1ccccc1	NC[C-](C=O)c1ccccc1	212.2
O=C[C](OC(F)(F)F)c1ccccc1	O=C[C-](OC(F)(F)F)c1ccccc1	248.2
O=C[C](c1ccccc1)c1ccncc1	O=C[C-](c1ccccc1)c1ccncc1	252.6
OC([S])c1ccccc1	OC([S-])c1ccccc1	253.9
O=C(O)[C](c1ccccc1)C(F)F	O=C(O)[C-](c1ccccc1)C(F)F	262.1
[O]B(O)C(F)c1ccccc1	[O-]B(O)C(F)c1ccccc1	335.5
[O]C(=O)CCc1ccccc1	O=C([O-])CCc1ccccc1	340.2
[O]B(O)C(c1ccccc1)c1ccc(Cl)cc1	[O-]B(O)C(c1ccccc1)c1ccc(Cl)cc1	342.1
[O]B(O)C(c1ccccc1)c1ccncc1	[O-]B(O)C(c1ccccc1)c1ccncc1	348.5
[O]C(=O)C(c1ccccc1)c1ccc(F)cc1	O=C([O-])C(c1ccccc1)c1ccc(F)cc1	371.3
[O]C(=O)C(c1ccccc1)C(F)F	O=C([O-])C(c1ccccc1)C(F)F	388.9